## Binding of pairs of molecules, computed (gas phase, best geometry found, against the relaxed molecules far apart, ±0.1 kcal/mol)

pair	energy gained on contact (kcal/mol)	closest contact
CC#C/C=C/N with Cc1ccccc1	5.8	H···C 2.68 Å
C=COCCF with Fc1ccccc1	4.1	F···H 2.52 Å